Calculated conformers (gas phase, atoms numbered as in the SMILES, hydrogens last, ±0.4 kJ/mol)

CC(=O)N(N)[C@]12CC[C@H](F)C[C@H]1C[C@@H](NCC1CCCCC1)CC2

| conformer | shape | relative energy (kJ/mol) |
| --- | --- | --- |
| 1 | C1-C2-N4-N5 -12°; C2-N4-N5-H28 -41°; C2-N4-C6-C7 -49°; C13-C14-N15-C16 -56°; C14-N15-C16-C17 -174° | 0.00 |
| 2 | C1-C2-N4-N5 -12°; C2-N4-N5-H28 -40°; C2-N4-C6-C7 -50°; C13-C14-N15-C16 -171°; C14-N15-C16-C17 57° | 9.20 |
| 3 | C1-C2-N4-N5 -18°; C2-N4-N5-H28 77°; C2-N4-C6-C7 -60°; C13-C14-N15-C16 -68°; C14-N15-C16-C17 -176° | 15.15 |
| 4 | C1-C2-N4-N5 8°; C2-N4-N5-H28 -124°; C2-N4-C6-C7 -64°; C13-C14-N15-C16 -168°; C14-N15-C16-C17 103° | 15.96 |

CC(=O)N(N)[C@]12CC[C@@H](F)C[C@H]1C[C@H](NCC1CCCCC1)CC2

| conformer | shape | relative energy (kJ/mol) |
| --- | --- | --- |
| 1 | C1-C2-N4-N5 -19°; C2-N4-N5-H28 76°; C2-N4-C6-C7 67°; C13-C14-N15-C16 72°; C14-N15-C16-C17 171° | 0.00 |
| 2 | C1-C2-N4-N5 21°; C2-N4-N5-H28 41°; C2-N4-C6-C7 -72°; C13-C14-N15-C16 175°; C14-N15-C16-C17 -173° | 1.13 |
| 3 | C1-C2-N4-N5 -22°; C2-N4-N5-H28 -103°; C2-N4-C6-C7 70°; C13-C14-N15-C16 -66°; C14-N15-C16-C17 164° | 1.74 |
| 4 | C1-C2-N4-N5 -9°; C2-N4-N5-H28 64°; C2-N4-C6-C7 -58°; C13-C14-N15-C16 -42°; C14-N15-C16-C17 -83° | 2.98 |
| 5 | C1-C2-N4-N5 -8°; C2-N4-N5-H28 65°; C2-N4-C6-C7 -58°; C13-C14-N15-C16 174°; C14-N15-C16-C17 82° | 3.75 |

CC(=O)N(N)c1ncccn1

| conformer | shape | relative energy (kJ/mol) |
| --- | --- | --- |
| 1 | C1-C2-N4-N5 -179°; C2-N4-N5-H15 -126°; C2-N4-C6-N7 159°; hydrogen bond N5-H···O3 1.99 Å | 0.00 |
| 2 | C1-C2-N4-N5 21°; C2-N4-N5-H15 114°; C2-N4-C6-N7 -138° | 9.81 |

CC(=O)N(N)c1nnc(N)n1Cc1cnnc2ncnc(C)c12

| conformer | shape | relative energy (kJ/mol) |
| --- | --- | --- |
| 1 | C1-C2-N4-N5 9°; C2-N4-N5-H27 122°; C2-N4-C6-N7 -134°; N8-C9-N10-H29 116°; C9-N11-C12-C13 -127° | 0.00 |
| 2 | C1-C2-N4-N5 -17°; C2-N4-N5-H27 131°; C2-N4-C6-N7 125°; N8-C9-N10-H29 1°; C9-N11-C12-C13 141° | 0.65 |
| 3 | C1-C2-N4-N5 -15°; C2-N4-N5-H27 135°; C2-N4-C6-N7 130°; N8-C9-N10-H29 -125°; C9-N11-C12-C13 -74° | 5.84 |
| 4 | C1-C2-N4-N5 -178°; C2-N4-N5-H27 -37°; C2-N4-C6-N7 -43°; N8-C9-N10-H29 -2°; C9-N11-C12-C13 -80° | 7.89 |
| 5 | C1-C2-N4-N5 -17°; C2-N4-N5-H27 -109°; C2-N4-C6-N7 124°; N8-C9-N10-H29 -8°; C9-N11-C12-C13 29° | 11.43 |

CC(=O)N(N)c1nnc2c(c(C#N)cn2[Si](C)(C)C)c1F

| conformer | shape | relative energy (kJ/mol) |
| --- | --- | --- |
| 1 | C1-C2-N4-N5 18°; C2-N4-N5-H25 -133°; C2-N4-C6-N7 -120°; C14-N15-Si16-C17 -1° | 0.00 |
| 2 | C1-C2-N4-N5 -180°; C2-N4-N5-H25 -65°; C2-N4-C6-N7 -47°; C14-N15-Si16-C17 -1° | 1.38 |

CC(=O)N(O)C(F)(F)c1nnc(CN)n1C(F)F

| conformer | shape | relative energy (kJ/mol) |
| --- | --- | --- |
| 1 | C1-C2-N4-O5 171°; C2-N4-O5-H22 5°; C2-N4-C6-F7 -175°; N4-C6-C9-N10 -92°; N11-C12-C13-N14 -5°; hydrogen bond O5-H···O3 1.80 Å | 0.00 |
| 2 | C1-C2-N4-O5 173°; C2-N4-O5-H22 0°; C2-N4-C6-F7 -173°; N4-C6-C9-N10 -29°; N11-C12-C13-N14 128°; hydrogen bond O5-H···O3 1.84 Å | 7.22 |
| 3 | C1-C2-N4-O5 -173°; C2-N4-O5-H22 -6°; C2-N4-C6-F7 -59°; N4-C6-C9-N10 -97°; N11-C12-C13-N14 -91°; hydrogen bond O5-H···O3 1.82 Å | 7.55 |
| 4 | C1-C2-N4-O5 171°; C2-N4-O5-H22 5°; C2-N4-C6-F7 -58°; N4-C6-C9-N10 -88°; N11-C12-C13-N14 -118°; hydrogen bond O5-H···O3 1.79 Å | 8.34 |
| 5 | C1-C2-N4-O5 -27°; C2-N4-O5-H22 130°; C2-N4-C6-F7 -179°; N4-C6-C9-N10 -73°; N11-C12-C13-N14 -116° | 8.46 |